Calculated conformers (gas phase, atoms numbered as in the SMILES, hydrogens last, machine-learned potential, ±0.004 eV)

CC(=O)NS(=O)(=O)[C@]12CCCC[C@H]1[C@H](OC(F)(F)F)[C@H](/C=N\O)C2

| conformer | shape | ΔE (eV) |
| --- | --- | --- |
| 1 | C1-C2-N4-S5 164°; C2-N4-S5-O6 -152°; N4-S5-C8-C9 -175°; C13-C14-O15-C16 145°; C14-O15-C16-F17 56°; S5 on C8 axial; C24 on C8 equatorial; C14 on C13 axial | 0.000 |
| 2 | C1-C2-N4-S5 -21°; C2-N4-S5-O6 -9°; N4-S5-C8-C9 180°; C13-C14-O15-C16 149°; C14-O15-C16-F17 -63°; S5 on C8 axial; C24 on C8 equatorial; C14 on C13 axial | 0.013 |
| 3 | C1-C2-N4-S5 165°; C2-N4-S5-O6 -157°; N4-S5-C8-C9 176°; C13-C14-O15-C16 100°; C14-O15-C16-F17 -57° | 0.024 |
| 4 | C1-C2-N4-S5 3°; C2-N4-S5-O6 148°; N4-S5-C8-C9 -58°; C13-C14-O15-C16 92°; C14-O15-C16-F17 62° | 0.045 |
| 5 | C1-C2-N4-S5 -16°; C2-N4-S5-O6 -137°; N4-S5-C8-C9 178°; C13-C14-O15-C16 150°; C14-O15-C16-F17 57° | 0.081 |

OCCc1ccc(-c2ccc(Cl)cc2)cc1

| conformer | shape | ΔE (eV) |
| --- | --- | --- |
| 1 | H17-O1-C2-C3 59°; O1-C2-C3-C4 -62°; C2-C3-C4-C5 -83°; C6-C7-C8-C9 -38° | 0.000 |
| 2 | H17-O1-C2-C3 -179°; O1-C2-C3-C4 180°; C2-C3-C4-C5 -82°; C6-C7-C8-C9 -141° | 0.048 |
| 3 | H17-O1-C2-C3 -64°; O1-C2-C3-C4 -178°; C2-C3-C4-C5 87°; C6-C7-C8-C9 -39° | 0.054 |
| 4 | H17-O1-C2-C3 171°; O1-C2-C3-C4 -69°; C2-C3-C4-C5 -97°; C6-C7-C8-C9 -38° | 0.059 |

O=C(CBr)[C@H](O)S

| conformer | shape | ΔE (eV) |
| --- | --- | --- |
| 1 | O1-C2-C3-Br4 -106°; O1-C2-C5-O6 21°; C2-C5-O6-H11 -22°; C2-C5-S7-H12 56°; hydrogen bond O6-H···O1 2.08 Å | 0.000 |
| 2 | O1-C2-C3-Br4 -110°; O1-C2-C5-O6 19°; C2-C5-O6-H11 -27°; C2-C5-S7-H12 -159°; hydrogen bond O6-H···O1 2.11 Å | 0.057 |
| 3 | O1-C2-C3-Br4 108°; O1-C2-C5-O6 105°; C2-C5-O6-H11 -86°; C2-C5-S7-H12 21° | 0.147 |
| 4 | O1-C2-C3-Br4 -113°; O1-C2-C5-O6 -168°; C2-C5-O6-H11 -78°; C2-C5-S7-H12 -167° | 0.162 |

C=CNC[C@H]1Cc2ccncc2[C@H]1C

| conformer | shape | ΔE (eV) |
| --- | --- | --- |
| 1 | C1-C2-N3-C4 -13°; C2-N3-C4-C5 -179°; N3-C4-C5-C6 177° | 0.000 |
| 2 | C1-C2-N3-C4 11°; C2-N3-C4-C5 176°; N3-C4-C5-C6 -61° | 0.032 |
| 3 | C1-C2-N3-C4 13°; C2-N3-C4-C5 179°; N3-C4-C5-C6 64° | 0.034 |
| 4 | C1-C2-N3-C4 -12°; C2-N3-C4-C5 85°; N3-C4-C5-C6 64° | 0.035 |
| 5 | C1-C2-N3-C4 -14°; C2-N3-C4-C5 -70°; N3-C4-C5-C6 175° | 0.044 |

COc1ccc(Oc2ccccc2)[nH]1

| conformer | shape | ΔE (eV) |
| --- | --- | --- |
| 1 | C1-O2-C3-C4 0°; C5-C6-O7-C8 98°; C6-O7-C8-C9 -5° | 0.000 |
| 2 | C1-O2-C3-C4 0°; C5-C6-O7-C8 0°; C6-O7-C8-C9 -91° | 0.077 |
| 3 | C1-O2-C3-C4 76°; C5-C6-O7-C8 -99°; C6-O7-C8-C9 -174° | 0.107 |

COC(=O)CC[C@H](Br)N(C)C

| conformer | shape | ΔE (eV) |
| --- | --- | --- |
| 1 | C1-O2-C3-O4 1°; O2-C3-C5-C6 -168°; C3-C5-C6-C7 62°; C5-C6-C7-Br8 177°; C6-C7-N9-C10 -171° | 0.000 |
| 2 | C1-O2-C3-O4 1°; O2-C3-C5-C6 133°; C3-C5-C6-C7 -73°; C5-C6-C7-Br8 -168°; C6-C7-N9-C10 -166° | 0.001 |
| 3 | C1-O2-C3-O4 -3°; O2-C3-C5-C6 -54°; C3-C5-C6-C7 -65°; C5-C6-C7-Br8 -165°; C6-C7-N9-C10 -165° | 0.041 |
| 4 | C1-O2-C3-O4 0°; O2-C3-C5-C6 -175°; C3-C5-C6-C7 177°; C5-C6-C7-Br8 -178°; C6-C7-N9-C10 -172° | 0.045 |
| 5 | C1-O2-C3-O4 1°; O2-C3-C5-C6 66°; C3-C5-C6-C7 177°; C5-C6-C7-Br8 -178°; C6-C7-N9-C10 -172° | 0.063 |